Bond lengths and angles (computed, isolated molecules, atoms numbered as in the SMILES, hydrogens last):

C=C/C=C(\N)C=O

{"bond": "C1=C2", "length_angstrom": 1.341}
{"bond": "C2-C3", "length_angstrom": 1.444}
{"bond": "C3=C4", "length_angstrom": 1.355}
{"bond": "C4-N5", "length_angstrom": 1.377}
{"bond": "C4-C6", "length_angstrom": 1.470}
{"bond": "C6=O7", "length_angstrom": 1.213}

{"angle": "C1-C2-C3", "value_degrees": 123.6}
{"angle": "C2-C3-C4", "value_degrees": 125.2}
{"angle": "C3-C4-N5", "value_degrees": 127.1}
{"angle": "C3-C4-C6", "value_degrees": 118.0}
{"angle": "N5-C4-C6", "value_degrees": 114.9}
{"angle": "C4-C6-O7", "value_degrees": 122.8}

CC(=O)Nc1[nH]ncc1C/C=N\O

{"bond": "C1-C2", "length_angstrom": 1.505}
{"bond": "C2=O3", "length_angstrom": 1.221}
{"bond": "C2-N4", "length_angstrom": 1.363}
{"bond": "N4-C5", "length_angstrom": 1.389}
{"bond": "C5:N6", "length_angstrom": 1.346}
{"bond": "N6:N7", "length_angstrom": 1.348}
{"bond": "N7:C8", "length_angstrom": 1.327}
{"bond": "C8:C9", "length_angstrom": 1.409}
{"bond": "C9-C10", "length_angstrom": 1.500}
{"bond": "C10-C11", "length_angstrom": 1.500}
{"bond": "C11=N12", "length_angstrom": 1.276}
{"bond": "N12-O13", "length_angstrom": 1.423}
{"bond": "C9:C5", "length_angstrom": 1.383}

{"angle": "C1-C2-O3", "value_degrees": 122.2}
{"angle": "C1-C2-N4", "value_degrees": 115.3}
{"angle": "O3-C2-N4", "value_degrees": 122.6}
{"angle": "C2-N4-C5", "value_degrees": 124.3}
{"angle": "N4-C5-N6", "value_degrees": 123.9}
{"angle": "N4-C5-C9", "value_degrees": 128.7}
{"angle": "N6-C5-C9", "value_degrees": 107.4}
{"angle": "C5-N6-N7", "value_degrees": 112.5}
{"angle": "N6-N7-C8", "value_degrees": 104.3}
{"angle": "N7-C8-C9", "value_degrees": 112.5}
{"angle": "C8-C9-C10", "value_degrees": 129.4}
{"angle": "C8-C9-C5", "value_degrees": 103.3}
{"angle": "C10-C9-C5", "value_degrees": 127.3}
{"angle": "C9-C10-C11", "value_degrees": 111.2}

CC(=O)NCNC(=O)[C@@H](N)C(F)F

{"bond": "C1-C2", "length_angstrom": 1.506}
{"bond": "C2=O3", "length_angstrom": 1.219}
{"bond": "C2-N4", "length_angstrom": 1.365}
{"bond": "N4-C5", "length_angstrom": 1.442}
{"bond": "C5-N6", "length_angstrom": 1.445}
{"bond": "N6-C7", "length_angstrom": 1.344}
{"bond": "C7=O8", "length_angstrom": 1.224}
{"bond": "C7-C9", "length_angstrom": 1.527}
{"bond": "C9-N10", "length_angstrom": 1.450}
{"bond": "C9-C11", "length_angstrom": 1.518}
{"bond": "C11-F12", "length_angstrom": 1.363}
{"bond": "C11-F13", "length_angstrom": 1.359}

{"angle": "C1-C2-O3", "value_degrees": 122.6}
{"angle": "C1-C2-N4", "value_degrees": 115.9}
{"angle": "O3-C2-N4", "value_degrees": 121.5}
{"angle": "C2-N4-C5", "value_degrees": 118.9}
{"angle": "N4-C5-N6", "value_degrees": 113.1}
{"angle": "C5-N6-C7", "value_degrees": 119.5}
{"angle": "N6-C7-O8", "value_degrees": 123.6}
{"angle": "N6-C7-C9", "value_degrees": 115.4}
{"angle": "O8-C7-C9", "value_degrees": 121.0}
{"angle": "C7-C9-N10", "value_degrees": 112.3}
{"angle": "C7-C9-C11", "value_degrees": 108.3}
{"angle": "N10-C9-C11", "value_degrees": 113.8}
{"angle": "C9-C11-F12", "value_degrees": 109.0}
{"angle": "C9-C11-F13", "value_degrees": 109.2}

C#CN1C[C@@H](C)CC1=O

{"bond": "C1#C2", "length_angstrom": 1.204}
{"bond": "C2-N3", "length_angstrom": 1.345}
{"bond": "N3-C4", "length_angstrom": 1.460}
{"bond": "C4-C5", "length_angstrom": 1.531}
{"bond": "C5-C6", "length_angstrom": 1.516}
{"bond": "C5-C7", "length_angstrom": 1.528}
{"bond": "C7-C8", "length_angstrom": 1.515}
{"bond": "C8=O9", "length_angstrom": 1.204}
{"bond": "C8-N3", "length_angstrom": 1.392}

{"angle": "C1-C2-N3", "value_degrees": 178.6}
{"angle": "C2-N3-C4", "value_degrees": 122.9}
{"angle": "C2-N3-C8", "value_degrees": 123.3}
{"angle": "C4-N3-C8", "value_degrees": 113.2}
{"angle": "N3-C4-C5", "value_degrees": 102.8}
{"angle": "C4-C5-C6", "value_degrees": 113.3}
{"angle": "C4-C5-C7", "value_degrees": 103.0}
{"angle": "C6-C5-C7", "value_degrees": 114.8}
{"angle": "C5-C7-C8", "value_degrees": 104.8}
{"angle": "C7-C8-O9", "value_degrees": 128.5}
{"angle": "C7-C8-N3", "value_degrees": 106.3}
{"angle": "O9-C8-N3", "value_degrees": 125.2}

CC(C)C(C)(C)CN(C)C

{"bond": "C1-C2", "length_angstrom": 1.528}
{"bond": "C2-C3", "length_angstrom": 1.528}
{"bond": "C2-C4", "length_angstrom": 1.548}
{"bond": "C4-C5", "length_angstrom": 1.528}
{"bond": "C4-C6", "length_angstrom": 1.528}
{"bond": "C4-C7", "length_angstrom": 1.539}
{"bond": "C7-N8", "length_angstrom": 1.463}
{"bond": "N8-C9", "length_angstrom": 1.450}
{"bond": "N8-C10", "length_angstrom": 1.450}

{"angle": "C1-C2-C3", "value_degrees": 108.6}
{"angle": "C1-C2-C4", "value_degrees": 113.5}
{"angle": "C3-C2-C4", "value_degrees": 113.1}
{"angle": "C2-C4-C5", "value_degrees": 112.1}
{"angle": "C2-C4-C6", "value_degrees": 110.4}
{"angle": "C2-C4-C7", "value_degrees": 109.9}
{"angle": "C5-C4-C6", "value_degrees": 109.0}
{"angle": "C5-C4-C7", "value_degrees": 107.5}
{"angle": "C6-C4-C7", "value_degrees": 107.8}
{"angle": "C4-C7-N8", "value_degrees": 113.8}
{"angle": "C7-N8-C9", "value_degrees": 112.4}
{"angle": "C7-N8-C10", "value_degrees": 112.3}
{"angle": "C9-N8-C10", "value_degrees": 110.6}

NS(=O)(=O)[C@@H]1CS[C@@H]2NCC[C@@H]2C1

{"bond": "N1-S2", "length_angstrom": 1.647}
{"bond": "S2=O3", "length_angstrom": 1.429}
{"bond": "S2=O4", "length_angstrom": 1.431}
{"bond": "S2-C5", "length_angstrom": 1.784}
{"bond": "C5-C6", "length_angstrom": 1.519}
{"bond": "C6-S7", "length_angstrom": 1.805}
{"bond": "S7-C8", "length_angstrom": 1.799}
{"bond": "C8-N9", "length_angstrom": 1.467}
{"bond": "N9-C10", "length_angstrom": 1.476}
{"bond": "C10-C11", "length_angstrom": 1.537}
{"bond": "C11-C12", "length_angstrom": 1.529}
{"bond": "C12-C13", "length_angstrom": 1.529}
{"bond": "C13-C5", "length_angstrom": 1.525}
{"bond": "C12-C8", "length_angstrom": 1.533}

{"angle": "N1-S2-O3", "value_degrees": 107.9}
{"angle": "N1-S2-O4", "value_degrees": 107.3}
{"angle": "N1-S2-C5", "value_degrees": 102.9}
{"angle": "O3-S2-O4", "value_degrees": 121.4}
{"angle": "O3-S2-C5", "value_degrees": 107.7}
{"angle": "O4-S2-C5", "value_degrees": 108.1}
{"angle": "S2-C5-C6", "value_degrees": 110.5}
{"angle": "S2-C5-C13", "value_degrees": 108.1}
{"angle": "C6-C5-C13", "value_degrees": 111.4}
{"angle": "C5-C6-S7", "value_degrees": 111.0}
{"angle": "C6-S7-C8", "value_degrees": 100.6}
{"angle": "S7-C8-N9", "value_degrees": 114.3}
{"angle": "S7-C8-C12", "value_degrees": 116.3}
{"angle": "N9-C8-C12", "value_degrees": 106.2}